Electron affinities of radicals (calculated, gas phase, 298.15 K, ±0.5 kcal/mol)

radical: anion, electron affinity (kcal/mol)
CC#CC(C)O[O]: CC#CC(C)O[O-], 31.7
C=CCC(C)O[O]: C=CCC(C)O[O-], 31.9
CC(=O)OCCO[O]: CC(=O)OCCO[O-], 35.2
CC(=O)CCCO[O]: CC(=O)CCCO[O-], 38.5
CC(=O)CC(C)O[O]: CC(=O)CC(C)O[O-], 39.9
CC(=O)C(C)O[O]: CC(=O)C(C)O[O-], 42.3
CC(C#N)O[O]: CC(C#N)O[O-], 46.5
[CH2]C(=O)OCCOO: [CH2-]C(=O)OCCOO, 52.1
CC(=O)[CH]CCOO: CC(=O)[CH-]CCOO, 53.8
[CH2]C(=O)CCCOO: [CH2-]C(=O)CCCOO, 54.7
[N-]=[N+]=NCC[S]: [N-]=[N+]=NCC[S-], 56.8
CC(=O)[CH]C(C)OO: CC(=O)[CH-]C(C)OO, 57.6
[CH2]C(=O)CC(C)OO: [CH2-]C(=O)CC(C)OO, 58.4
[CH2]C(=O)C(C)OO: [CH2-]C(=O)C(C)OO, 58.7